Heats of reaction, computed (gas phase, 298.15 K, ±0.6 kcal/mol)

reaction	type	reaction enthalpy (kcal/mol)	ΔG (kcal/mol)
CSCNC(=O)C(N)CN + water (O) = CSCN + NCC(N)C(=O)O	hydrolysis of the C(=O)-N bond	6.8	5.4
CC(=O)C(O)C(=O)OCF + hydrogen ([H][H]) = CC(O)C(O)C(=O)OCF	hydrogenation of the C=O bond	-17.1	-7.7
Cc1ccc(Cc2ccccc2)s1 + chlorine (ClCl) = Cc1cc(Cl)c(Cc2ccccc2)s1 + hydrogen chloride (Cl)	chlorination of the aromatic ring	-29.1	-28.4
CC(=O)NCC(C)S + chlorine (ClCl) = CC(=O)NCC(S)CCl + hydrogen chloride (Cl)	chlorination of a saturated carbon	-27.3	-26.6